Calculated positions (Å) and forces (eV/Å, ±0.009), distorted molecules. Atoms in the order of the SMILES, hydrogens last

CC(=O)/C=C\[C@@H](O)c1ccc(C(F)(F)F)cc1

Energy above the relaxed shape: 1.416 eV

atom x y z Fx Fy Fz
C1 1.746 -3.275 3.551 -0.022 0.005 -0.021
C2 1.466 -2.711 2.185 0.004 -0.012 0.045
O3 2.336 -2.657 1.331 0.007 0.010 -0.022
C4 0.084 -2.241 1.940 0.004 0.019 -0.021
C5 -0.260 -1.378 0.973 -0.008 0.041 -0.019
C6 0.700 -0.751 -0.021 0.007 -0.158 -0.391
O7 1.115 -1.693 -0.986 0.013 -0.004 0.035
C8 0.055 0.423 -0.713 -0.066 1.304 4.576
C9 -0.375 1.509 0.051 0.091 0.099 0.995
C10 -0.988 2.598 -0.548 -0.052 0.104 -0.021
C11 -1.173 2.606 -1.928 -0.492 0.896 -0.224
C12 -1.888 3.751 -2.578 -0.044 0.092 0.140
F13 -1.732 4.894 -1.898 -0.007 0.039 -0.025
F14 -1.461 3.968 -3.827 0.014 -0.027 0.010
F15 -3.210 3.528 -2.656 0.017 -0.006 -0.013
C16 -0.746 1.532 -2.698 -2.356 4.517 -0.981
C17 -0.199 0.610 -1.974 3.908 -9.510 -6.175
H18 1.470 -2.553 4.319 0.005 0.005 0.004
H19 1.131 -4.161 3.708 -0.003 -0.005 0.000
H20 2.795 -3.535 3.637 0.013 -0.003 0.002
H21 -0.679 -2.612 2.612 0.004 0.000 -0.009
H22 -1.303 -1.100 0.881 -0.019 -0.002 0.004
H23 1.572 -0.384 0.533 -0.027 0.048 -0.028
H24 1.692 -2.297 -0.499 -0.006 0.010 -0.008
H25 -0.225 1.504 1.123 -0.043 0.117 0.091
H26 -1.313 3.440 0.046 0.012 -0.031 -0.023
H27 -0.889 1.547 -3.768 0.182 -0.326 0.098
H28 0.212 -0.394 -2.680 -1.135 2.778 1.979

Bond to hydrogen, length, relaxed length, force on H away from its neighbour:
C1–H18 1.090 1.090 0.005
C1–H19 1.090 1.090 0.006
C1–H20 1.084 1.084 0.013
C4–H21 1.082 1.082 -0.008
C5–H22 1.083 1.083 0.017
C6–H23 1.096 1.096 -0.020
O7–H24 0.967 0.967 -0.014
C9–H25 1.082 1.082 0.084
C10–H26 1.080 1.080 -0.040
C16–H27 1.080 1.080 -0.126
C17–H28 1.294 1.079 -3.595

CCC(=N)c1ccc(Cl)cc1

Energy above the relaxed shape: 5.461 eV

atom x y z Fx Fy Fz
C1 -1.642 -1.670 1.435 -4.200 5.408 8.659
C2 -0.864 -2.033 0.409 -2.545 -1.283 -8.799
C3 0.408 -1.459 0.117 -8.463 9.537 -2.565
N4 1.382 -2.011 0.279 12.700 -6.900 1.534
C5 0.601 0.107 -0.406 -7.340 -3.651 1.127
C6 -0.626 0.776 -0.796 0.940 3.005 -1.317
C7 -0.414 2.227 -1.225 2.921 -7.806 3.648
C8 0.845 2.719 -0.960 -2.909 3.070 -2.959
Cl9 0.784 4.441 -1.740 1.154 -1.242 1.197
C10 1.900 2.045 -0.477 1.077 1.171 0.938
C11 1.716 0.740 -0.084 -1.896 3.677 -2.433
H12 -1.138 -1.845 2.478 -1.355 -0.985 -1.450
H13 -1.606 -0.547 1.672 -0.236 -0.794 -1.112
H14 -2.794 -1.818 1.356 2.254 -0.516 0.505
H15 -1.612 -1.883 -0.596 1.994 0.102 1.921
H16 -0.915 -3.072 0.345 1.159 -2.071 -0.093
H17 1.263 -2.972 0.555 0.188 -0.430 0.378
H18 -1.733 0.393 -0.869 2.683 0.292 0.182
H19 -1.256 2.673 -1.426 -3.790 3.076 -1.532
H20 2.776 2.626 -0.268 0.582 -0.215 -0.063
H21 2.455 0.184 0.156 5.082 -3.443 2.233

Bond to hydrogen, length, relaxed length, force on H away from its neighbour:
C1–H12 1.172 1.088 -1.727
C1–H13 1.148 1.088 -1.013
C1–H14 1.164 1.088 -2.199
C2–H15 1.262 1.091 -2.700
C2–H16 1.042 1.091 2.014
N4–H17 1.007 1.018 0.492
C6–H18 1.174 1.080 -2.637
C7–H19 0.974 1.080 5.002
C10–H20 1.072 1.079 0.347
C11–H21 0.955 1.080 6.495

C=C[C@@H](OC/C=C/C(N)=O)c1cccs1

Energy above the relaxed shape: 0.384 eV

atom x y z Fx Fy Fz
C1 -1.800 2.360 1.006 0.001 -0.011 0.021
C2 -1.291 1.494 1.877 -0.011 0.031 -0.044
C3 -0.708 0.160 1.511 -0.014 -0.015 0.007
O4 -0.757 0.015 0.105 -0.014 0.011 0.006
C5 -0.452 -1.295 -0.318 0.015 -0.013 0.011
C6 -0.423 -1.365 -1.802 0.002 -0.021 -0.045
C7 -0.584 -0.327 -2.618 -0.028 0.200 -0.072
C8 -0.515 -0.530 -4.089 0.280 -1.965 0.176
N9 -0.668 0.516 -4.866 -0.892 6.224 3.549
O10 -0.340 -1.617 -4.610 0.157 -0.964 0.280
C11 0.690 0.006 2.041 0.015 -0.025 0.024
C12 1.142 -0.881 2.980 0.013 0.041 -0.026
C13 2.534 -0.749 3.240 0.001 0.017 -0.019
C14 3.107 0.232 2.481 -0.005 -0.026 0.033
S15 1.966 1.003 1.465 0.007 0.010 -0.011
H16 -2.197 3.308 1.340 0.006 -0.004 0.000
H17 -1.831 2.135 -0.049 0.001 -0.002 -0.004
H18 -1.261 1.726 2.934 0.001 -0.004 0.016
H19 -1.313 -0.629 1.982 0.012 0.011 -0.004
H20 -1.200 -1.999 0.072 0.002 0.004 -0.011
H21 0.521 -1.612 0.078 -0.012 0.007 -0.011
H22 -0.246 -2.341 -2.242 0.001 0.019 -0.012
H23 -0.762 0.665 -2.225 0.006 0.003 0.015
H24 -0.584 0.544 -5.819 0.301 -0.589 -2.426
H25 -0.740 1.506 -4.389 0.173 -2.919 -1.461
H26 0.497 -1.600 3.462 -0.014 -0.020 0.011
H27 3.082 -1.355 3.944 0.000 0.000 -0.001
H28 4.140 0.537 2.464 -0.007 0.003 -0.004

Bond to hydrogen, length, relaxed length, force on H away from its neighbour:
C1–H16 1.081 1.081 -0.006
C1–H17 1.079 1.079 0.004
C2–H18 1.083 1.083 0.015
C3–H19 1.100 1.100 -0.016
C5–H20 1.099 1.099 -0.008
C5–H21 1.097 1.097 -0.017
C6–H22 1.085 1.085 -0.012
C7–H23 1.082 1.082 0.007
N9–H24 0.957 1.002 2.425
N9–H25 1.101 1.001 -3.268
C12–H26 1.079 1.079 0.027
C13–H27 1.078 1.078 -0.001
C14–H28 1.077 1.077 -0.006

COc1ccc(-c2ccnc(C(=O)O)n2)cc1

Energy above the relaxed shape: 0.427 eV

atom x y z Fx Fy Fz
C1 2.484 2.102 3.860 0.383 0.153 0.331
O2 1.100 2.152 3.561 1.567 2.213 3.810
C3 0.719 1.552 2.538 -2.779 -4.013 -6.911
C4 1.524 0.788 1.595 -0.255 1.037 1.511
C5 0.988 0.157 0.479 -0.145 0.234 0.322
C6 -0.374 0.228 0.192 -0.098 -0.075 -0.149
C7 -0.898 -0.446 -1.007 0.042 0.079 0.130
C8 -2.207 -0.274 -1.474 -0.026 -0.030 -0.039
C9 -2.585 -0.969 -2.606 -0.006 0.029 0.025
N10 -1.744 -1.777 -3.259 -0.003 -0.019 -0.026
C11 -0.517 -1.861 -2.745 0.004 0.006 0.016
C12 0.439 -2.770 -3.497 -0.017 0.024 0.033
O13 1.576 -2.948 -3.175 0.034 -0.010 -0.004
O14 -0.123 -3.353 -4.562 -0.020 -0.015 -0.027
N15 -0.053 -1.251 -1.667 0.022 -0.031 -0.035
C16 -1.203 0.944 1.066 0.371 0.021 0.125
C17 -0.685 1.571 2.180 1.192 0.452 1.034
H18 2.614 2.689 4.762 0.005 -0.013 -0.002
H19 2.809 1.076 4.040 -0.089 0.019 -0.034
H20 3.076 2.536 3.054 -0.099 -0.013 -0.013
H21 2.583 0.716 1.783 0.122 -0.112 -0.131
H22 1.629 -0.402 -0.187 0.030 0.021 0.040
H23 -2.908 0.383 -0.984 0.003 -0.003 0.000
H24 -3.583 -0.878 -3.012 -0.003 -0.001 0.000
H25 -1.042 -3.039 -4.595 0.006 0.005 0.002
H26 -2.268 1.006 0.891 0.007 0.025 0.036
H27 -1.317 2.119 2.862 -0.247 0.018 -0.042

Bond to hydrogen, length, relaxed length, force on H away from its neighbour:
C1–H18 1.084 1.084 -0.008
C1–H19 1.091 1.091 -0.050
C1–H20 1.090 1.090 -0.049
C4–H21 1.078 1.078 0.104
C5–H22 1.080 1.080 -0.018
C8–H23 1.078 1.078 -0.004
C9–H24 1.081 1.081 0.003
O14–H25 0.972 0.972 -0.004
C16–H26 1.081 1.081 -0.011
C17–H27 1.079 1.079 0.127

N[C@@H]1C=CC2=CC=C[C@H]21

Energy above the relaxed shape: 3.793 eV

atom x y z Fx Fy Fz
N1 -0.055 1.805 -1.886 -2.772 -2.937 -1.166
C2 -0.695 0.720 -0.892 8.400 6.948 2.779
C3 -1.132 1.441 0.400 -4.006 4.492 -6.604
C4 -0.860 0.791 1.458 -1.787 1.758 5.435
C5 -0.018 -0.210 1.187 3.970 -8.593 -1.488
C6 0.149 -1.653 1.537 -0.352 4.007 -1.106
C7 0.834 -2.318 0.365 -1.652 9.376 0.665
C8 1.154 -1.262 -0.603 -0.533 -7.322 0.048
C9 0.598 0.022 -0.278 -1.181 -0.920 3.200
H10 0.259 1.185 -2.688 0.149 1.770 1.375
H11 0.639 2.419 -1.474 0.104 -0.858 0.049
H12 -1.324 0.102 -1.307 -3.319 -3.066 -2.421
H13 -1.808 2.409 0.194 1.573 -2.252 1.020
H14 -1.257 1.101 2.425 0.272 -0.315 -0.062
H15 -0.267 -2.010 2.515 0.617 -0.166 -1.308
H16 1.063 -3.261 0.437 1.488 -4.961 -0.391
H17 1.572 -1.825 -1.508 -0.268 2.110 0.730
H18 1.492 0.620 -0.027 -0.703 0.927 -0.751

Bond to hydrogen, length, relaxed length, force on H away from its neighbour:
N1–H10 1.061 1.011 -2.029
N1–H11 1.014 1.013 -0.428
C2–H12 0.975 1.092 5.117
C3–H13 1.199 1.081 -2.881
C4–H14 1.090 1.080 -0.244
C6–H15 1.121 1.078 -1.317
C7–H16 0.973 1.081 5.129
C8–H17 1.145 1.079 -1.713
C9–H18 1.104 1.098 -0.238

COc1ccc(COC(=O)CCN)cc1

Energy above the relaxed shape: 0.290 eV

atom x y z Fx Fy Fz
C1 -1.612 -3.673 -2.169 0.028 0.013 -0.031
O2 -2.034 -2.325 -2.244 -0.045 0.021 -0.006
C3 -1.132 -1.377 -1.884 0.169 0.242 0.071
C4 -1.590 -0.057 -1.932 0.335 1.740 0.227
C5 -0.770 1.060 -1.590 2.188 -6.637 0.210
C6 0.575 0.729 -1.186 -1.198 1.039 -0.307
C7 1.460 1.858 -0.759 0.199 -0.042 0.047
O8 1.156 2.247 0.601 -0.005 0.002 0.013
C9 1.707 1.478 1.559 0.004 0.001 -0.006
O10 2.528 0.622 1.341 -0.002 0.003 0.002
C11 1.114 1.792 2.903 0.008 0.008 -0.005
C12 -0.391 1.489 2.910 -0.006 0.015 0.029
N13 -0.763 0.154 2.466 -0.016 0.016 -0.005
C14 1.017 -0.588 -1.142 -0.283 0.185 -0.079
C15 0.176 -1.644 -1.489 -0.028 -0.041 -0.023
H16 -2.463 -4.270 -2.477 0.005 0.008 0.005
H17 -1.328 -3.940 -1.150 0.002 -0.007 0.004
H18 -0.772 -3.863 -2.842 -0.026 0.003 0.021
H19 -2.607 0.127 -2.245 -0.087 -0.140 -0.033
H20 -1.104 1.997 -1.626 -1.259 3.531 -0.137
H21 1.268 2.756 -1.341 0.011 -0.008 0.002
H22 2.512 1.590 -0.825 0.006 0.031 0.010
H23 1.279 2.846 3.133 -0.004 -0.009 0.002
H24 1.636 1.184 3.639 0.002 -0.001 0.000
H25 -0.902 2.207 2.272 -0.008 0.001 -0.006
H26 -0.764 1.637 3.924 0.006 -0.009 -0.014
H27 -0.214 -0.550 2.939 0.008 -0.014 0.015
H28 -0.591 0.045 1.474 0.007 -0.005 -0.015
H29 2.026 -0.796 -0.816 -0.005 0.047 0.004
H30 0.551 -2.655 -1.447 -0.004 0.008 0.006

Bond to hydrogen, length, relaxed length, force on H away from its neighbour:
C1–H16 1.084 1.084 -0.010
C1–H17 1.091 1.091 0.006
C1–H18 1.093 1.093 -0.033
C4–H19 1.080 1.080 0.068
C5–H20 0.995 1.082 3.751
C7–H21 1.087 1.087 -0.010
C7–H22 1.088 1.088 -0.002
C11–H23 1.091 1.091 -0.009
C11–H24 1.088 1.088 0.002
C12–H25 1.088 1.088 0.008
C12–H26 1.091 1.091 -0.016
N13–H27 1.010 1.010 0.021
N13–H28 1.013 1.013 0.016
C14–H29 1.081 1.081 -0.013
C15–H30 1.079 1.079 -0.009

Cc1ccc(/C=C\[C@@H](C=O)[N+](=O)[O-])cc1

Energy above the relaxed shape: 0.530 eV

atom x y z Fx Fy Fz
C1 1.325 1.105 -3.879 -1.225 -2.349 -0.059
C2 0.997 0.402 -2.584 -1.480 0.191 -0.163
C3 -0.244 0.685 -1.909 2.258 -1.156 -0.737
C4 -0.547 0.002 -0.755 -0.050 0.329 0.105
C5 0.331 -0.946 -0.194 0.573 0.387 -0.476
C6 0.090 -1.615 1.061 -1.579 1.054 2.170
C7 -0.509 -1.126 2.206 0.797 -0.393 -1.459
C8 -0.958 0.308 2.383 0.154 -1.053 0.142
C9 -2.458 0.347 2.390 -2.210 0.615 -0.585
O10 -3.134 0.676 1.410 1.436 -0.671 1.724
N11 -0.451 0.799 3.711 -0.999 -1.085 0.428
O12 -0.833 0.165 4.702 0.274 0.383 -0.539
O13 0.251 1.772 3.718 0.644 0.804 0.046
C14 1.516 -1.257 -0.869 -1.854 2.406 -2.097
C15 1.813 -0.595 -2.094 -1.749 0.076 2.449
H16 0.459 1.136 -4.547 0.064 0.068 0.178
H17 2.104 0.579 -4.394 0.474 -0.211 -0.274
H18 1.635 2.058 -3.679 0.796 2.584 0.352
H19 -0.928 1.338 -2.391 -0.533 0.590 -0.035
H20 -1.486 0.247 -0.298 -0.308 -0.253 0.330
H21 0.397 -2.627 1.099 0.341 -0.919 0.156
H22 -0.658 -1.772 3.067 0.081 0.113 -0.195
H23 -0.580 0.944 1.618 0.396 0.546 -0.415
H24 -2.940 0.061 3.372 0.354 0.130 -0.830
H25 2.181 -1.955 -0.530 1.429 -1.721 1.021
H26 2.692 -0.847 -2.560 1.913 -0.464 -1.232

Bond to hydrogen, length, relaxed length, force on H away from its neighbour:
C1–H16 1.094 1.090 -0.157
C1–H17 1.072 1.088 0.580
C1–H18 1.022 1.090 2.720
C3–H19 1.061 1.082 0.722
C4–H20 1.073 1.082 0.352
C6–H21 1.058 1.085 0.983
C7–H22 1.087 1.081 -0.233
C8–H23 1.064 1.083 0.765
C9–H24 1.131 1.101 -0.905
C14–H25 1.022 1.081 2.444
C15–H26 1.026 1.082 2.312